Tautomers (calculated, isolated molecules, 298.15 K, from a machine-learned potential, ±1.7 kJ/mol):

tautomer A	tautomer B	ΔH (A to B) (kJ/mol)	ΔG (A to B) (kJ/mol)	B at equilibrium (%)
OCc1ccnc(O)n1	O=c1nc(CO)cc[nH]1	5.0	4.9	12
OCc1ccnc(O)n1	O=c1nccc(CO)[nH]1	20.4	19.0	<1